**Conformers, computed (isolated molecules, atoms numbered as in the SMILES, hydrogens last, ±0.004 eV)**

C=C[C@H]1CO[C@H](S(C)(=O)=O)C1

| conformer | shape | energy above the lowest (eV) |
| --- | --- | --- |
| 1 | C1-C2-C3-C4 121°; O5-C6-S7-C8 55° | 0.000 |
| 2 | C1-C2-C3-C4 -11°; O5-C6-S7-C8 56° | 0.042 |
| 3 | C1-C2-C3-C4 -125°; O5-C6-S7-C8 53° | 0.044 |
| 4 | C1-C2-C3-C4 8°; O5-C6-S7-C8 52° | 0.053 |

C=C[C@H]1CO[C@@H](S(C)(=O)=O)C1

| conformer | shape | energy above the lowest (eV) |
| --- | --- | --- |
| 1 | C1-C2-C3-C4 119°; O5-C6-S7-C8 -56° | 0.000 |
| 2 | C1-C2-C3-C4 -123°; O5-C6-S7-C8 -56° | 0.058 |
| 3 | C1-C2-C3-C4 6°; O5-C6-S7-C8 -56° | 0.070 |
| 4 | C1-C2-C3-C4 122°; O5-C6-S7-C8 -53° | 0.102 |
| 5 | C1-C2-C3-C4 121°; O5-C6-S7-C8 49° | 0.161 |

CC(=O)[C@H]1C[C@H](Br)CO1

| conformer | shape | energy above the lowest (eV) |
| --- | --- | --- |
| 1 | C1-C2-C4-C5 -156° | 0.000 |
| 2 | C1-C2-C4-C5 -172° | 0.014 |
| 3 | C1-C2-C4-C5 87° | 0.066 |
| 4 | C1-C2-C4-C5 91° | 0.067 |

CC(=O)[C@H]1C[C@@H](Br)CO1

| conformer | shape | energy above the lowest (eV) |
| --- | --- | --- |
| 1 | C1-C2-C4-C5 -134° | 0.000 |
| 2 | C1-C2-C4-C5 -141° | 0.056 |
| 3 | C1-C2-C4-C5 78° | 0.111 |
| 4 | C1-C2-C4-C5 63° | 0.133 |

CC(=O)[C@H]1C[C@@H](C#N)CO1

| conformer | shape | energy above the lowest (eV) |
| --- | --- | --- |
| 1 | C1-C2-C4-C5 -128° | 0.000 |
| 2 | C1-C2-C4-C5 -144° | 0.022 |
| 3 | C1-C2-C4-C5 79° | 0.073 |
| 4 | C1-C2-C4-C5 74° | 0.113 |

CC(=O)[C@H]1C[C@H](C(=O)O)CO1

| conformer | shape | energy above the lowest (eV) |
| --- | --- | --- |
| 1 | C1-C2-C4-C5 -149°; C5-C6-C7-O8 0°; C6-C7-O9-H19 179° | 0.000 |
| 2 | C1-C2-C4-C5 -152°; C5-C6-C7-O8 -62°; C6-C7-O9-H19 -179° | 0.015 |
| 3 | C1-C2-C4-C5 -165°; C5-C6-C7-O8 -51°; C6-C7-O9-H19 180° | 0.020 |
| 4 | C1-C2-C4-C5 -105°; C5-C6-C7-O8 -87°; C6-C7-O9-H19 -176° | 0.024 |
| 5 | C1-C2-C4-C5 -159°; C5-C6-C7-O8 -120°; C6-C7-O9-H19 -180° | 0.027 |